**Conformers of C=C[C@@H]1CCCc2cc(NN)ccc2C1 (computed, isolated molecules, atoms numbered as in the SMILES, hydrogens last, machine-learned potential, ±0.4 kJ/mol)**

conformer: shape | ΔE (kJ/mol)
- 1: C1-C2-C3-C4 -117°; C8-C9-N10-N11 -157°; C9-N10-N11-H28 -84° | 0.0
- 2: C1-C2-C3-C4 7°; C8-C9-N10-N11 -157°; C9-N10-N11-H28 -85° | 1.8
- 3: C1-C2-C3-C4 114°; C8-C9-N10-N11 26°; C9-N10-N11-H28 -85° | 2.6
- 4: C1-C2-C3-C4 -117°; C8-C9-N10-N11 -160°; C9-N10-N11-H28 90° | 5.6
- 5: C1-C2-C3-C4 -116°; C8-C9-N10-N11 24°; C9-N10-N11-H28 90° | 5.6